**Computed conformers (isolated molecules, atoms numbered as in the SMILES, hydrogens last, ±0.4 kJ/mol)**

CC(C)[C@H](CF)c1ccccc1:

conformer	shape	ΔE (kJ/mol)
1	C1-C2-C4-C5 -51°; C2-C4-C5-F6 -53°; C2-C4-C7-C8 -116°	0.00
2	C1-C2-C4-C5 -171°; C2-C4-C5-F6 57°; C2-C4-C7-C8 -101°	1.84
3	C1-C2-C4-C5 -55°; C2-C4-C5-F6 75°; C2-C4-C7-C8 62°	3.15
4	C1-C2-C4-C5 -171°; C2-C4-C5-F6 168°; C2-C4-C7-C8 -100°	5.46
5	C1-C2-C4-C5 58°; C2-C4-C5-F6 173°; C2-C4-C7-C8 -80°	8.72

CC(C)[C@H](Cc1ccccc1)c1ccccc1:

conformer	shape	ΔE (kJ/mol)
1	C1-C2-C4-C5 -58°; C2-C4-C5-C6 173°; C4-C5-C6-C7 -85°; C2-C4-C12-C13 -125°	0.00
2	C1-C2-C4-C5 -170°; C2-C4-C5-C6 61°; C4-C5-C6-C7 -107°; C2-C4-C12-C13 83°	3.14
3	C1-C2-C4-C5 180°; C2-C4-C5-C6 -66°; C4-C5-C6-C7 -92°; C2-C4-C12-C13 -137°	3.33
4	C1-C2-C4-C5 62°; C2-C4-C5-C6 162°; C4-C5-C6-C7 -88°; C2-C4-C12-C13 -104°	3.62

CC(C)[C@H](c1ccccc1)C(F)(F)F:

conformer	shape	ΔE (kJ/mol)
1	C1-C2-C4-C5 178°; C2-C4-C5-C6 118°; C2-C4-C11-F12 -73°	0.00
2	C1-C2-C4-C5 -68°; C2-C4-C5-C6 -78°; C2-C4-C11-F12 63°	1.76
3	C1-C2-C4-C5 -164°; C2-C4-C5-C6 -90°; C2-C4-C11-F12 -62°	9.35

CC(C)[C@H](c1ccccc1)C(F)F:

conformer	shape	ΔE (kJ/mol)
1	C1-C2-C4-C5 -59°; C2-C4-C5-C6 -63°; C2-C4-C11-F12 -76°	0.00
2	C1-C2-C4-C5 -60°; C2-C4-C5-C6 -78°; C2-C4-C11-F12 -170°	1.37
3	C1-C2-C4-C5 -58°; C2-C4-C5-C6 -59°; C2-C4-C11-F12 174°	4.92
4	C1-C2-C4-C5 58°; C2-C4-C5-C6 100°; C2-C4-C11-F12 68°	6.40
5	C1-C2-C4-C5 -176°; C2-C4-C5-C6 -93°; C2-C4-C11-F12 -73°	9.41

CC(C)[C@H](c1ccccc1)[C@H]1CO1:

conformer	shape	ΔE (kJ/mol)
1	C1-C2-C4-C5 179°; C2-C4-C5-C6 -60°; C2-C4-C11-C12 -155°	0.00
2	C1-C2-C4-C5 -64°; C2-C4-C5-C6 98°; C2-C4-C11-C12 -139°	3.81
3	C1-C2-C4-C5 62°; C2-C4-C5-C6 78°; C2-C4-C11-C12 -155°	5.62

CC(C)[C@H](c1ccccc1)[S@@](C)=O:

conformer	shape	ΔE (kJ/mol)
1	C1-C2-C4-C5 -65°; C2-C4-C5-C6 -76°; C2-C4-S11-C12 -165°	0.00
2	C1-C2-C4-C5 -176°; C2-C4-C5-C6 -61°; C2-C4-S11-C12 180°	4.89
3	C1-C2-C4-C5 79°; C2-C4-C5-C6 -77°; C2-C4-S11-C12 -167°	9.23
4	C1-C2-C4-C5 46°; C2-C4-C5-C6 -82°; C2-C4-S11-C12 -74°	13.55
5	C1-C2-C4-C5 -53°; C2-C4-C5-C6 -62°; C2-C4-S11-C12 -95°	14.31